**Reaction enthalpies from bond strengths, computed (gas phase, 298.15 K, bond dissociation enthalpies in kJ/mol, ±2 kJ/mol)**

NC(=S)Nc1ccc([N+](=O)[O-])cc1 + ClCl → Cl + O=[N+]([O-])c1ccc(NC(=S)NCl)cc1; broken H-N in NC(=S)Nc1ccc([N+](=O)[O-])cc1 399.5, Cl-Cl in ClCl 242.0; formed H-Cl in Cl 431.1, N-Cl in O=[N+]([O-])c1ccc(NC(=S)NCl)cc1 205.1; ΔH 641.5 - 636.2 = 5.3 kJ/mol

NC(=S)Nc1ccccc1 + S → NC(=S)NS + c1ccccc1; broken N-C in NC(=S)Nc1ccccc1 395.1, S-H in S 380.5; formed N-S in NC(=S)NS 251.6, C-H in c1ccccc1 471.0; ΔH 775.6 - 722.6 = 53.0 kJ/mol